Acidities, computed (isolated molecules, 298.15 K, from a machine-learned potential, ±2 kJ/mol)

N#Cc1cnc(N)cn1

ion formed	atom	deprotonation enthalpy (kJ/mol)
N#Cc1cnc([NH-])cn1	N	1412.7

N#Cc1cnc(S)cn1

ion formed	atom	deprotonation enthalpy (kJ/mol)
N#Cc1cnc([S-])cn1	S	1332.5

NCc1cnc(N)cn1

ion formed	atom	deprotonation enthalpy (kJ/mol)
[NH-]c1cnc(CN)cn1	N	1473.7
[NH-]Cc1cnc(N)cn1	N	1621.3

NCc1cnc(S)cn1

ion formed	atom	deprotonation enthalpy (kJ/mol)
NCc1cnc([S-])cn1	S	1386.0
[NH-]Cc1cnc(S)cn1	N	1596.3

NCc1cnccn1

ion formed	atom	deprotonation enthalpy (kJ/mol)
[NH-]Cc1cnccn1	N	1603.7

Nc1cnc(C=O)cn1

ion formed	atom	deprotonation enthalpy (kJ/mol)
[NH-]c1cnc(C=O)cn1	N	1420.1

Nc1cnc(CO)cn1

ion formed	atom	deprotonation enthalpy (kJ/mol)
Nc1cnc(C[O-])cn1	O	1541.8

Nc1cnc(F)cn1

ion formed	atom	deprotonation enthalpy (kJ/mol)
[NH-]c1cnc(F)cn1	N	1479.7

Nc1cnc(S)cn1

ion formed	atom	deprotonation enthalpy (kJ/mol)
Nc1cnc([S-])cn1	S	1412.8
[NH-]c1cnc(S)cn1	N	1464.6

O=C(O)c1cnccn1

ion formed	atom	deprotonation enthalpy (kJ/mol)
O=C([O-])c1cnccn1	O	1414.4